Bonds broken and formed, calculated (isolated molecules, 298.15 K, bond dissociation enthalpies in kcal/mol, from a machine-learned potential, ±0.5 kcal/mol)

CCc1cc(C)on1 + F -> CCc1cc(F)on1 + C; broken C-C in CCc1cc(C)on1 112.0, F-H in F 136.3; formed C-F in CCc1cc(F)on1 129.1, C-H in C 104.7; ΔH 248.3 - 233.8 = 14.5 kcal/mol

CCc1cc(C=O)on1 + C -> CCc1cc(C)on1 + C=O; broken C-C in CCc1cc(C=O)on1 102.0, C-H in C 104.7; formed C-C in CCc1cc(C)on1 112.0, C-H in C=O 88.1; ΔH 206.7 - 200.1 = 6.6 kcal/mol

CCc1cc(CN)on1 + OO -> NCO + CCc1cc(O)on1; broken C-C in CCc1cc(CN)on1 103.3, O-O in OO 50.1; formed C-O in NCO 92.4, C-O in CCc1cc(O)on1 118.4; ΔH 153.4 - 210.8 = -57.4 kcal/mol

CCc1cc(Cc2ccccc2)on1 + F -> FCc1ccccc1 + CCc1ccon1; broken C-C in CCc1cc(Cc2ccccc2)on1 99.2, F-H in F 136.3; formed C-F in FCc1ccccc1 98.9, C-H in CCc1ccon1 118.1; ΔH 235.5 - 217.0 = 18.5 kcal/mol

CCc1cc(OC(C)=O)on1 + CCl -> CCCc1cc(OC(C)=O)on1 + Cl; broken C-H in CCc1cc(OC(C)=O)on1 101.9, C-Cl in CCl 83.6; formed C-C in CCCc1cc(OC(C)=O)on1 90.2, H-Cl in Cl 103.0; ΔH 185.5 - 193.2 = -7.7 kcal/mol